Relaxed molecules: calculated positions (Å); atoms in the order of the SMILES, hydrogens last

atom x y z
C1 -2.274 -1.551 -2.496
C2 -1.504 -2.123 -1.766
C3 -0.562 -2.789 -0.865
C4 0.114 -1.828 0.121
C5 0.957 -0.781 -0.602
C6 1.624 0.178 0.380
C7 0.613 0.858 1.305
C8 -0.275 1.867 0.561
C9 0.505 3.008 -0.012
C10 0.541 3.327 -1.305
C11 -0.225 -0.204 2.020
C12 -0.901 -1.164 1.046
H13 -2.954 -1.058 -3.145
H14 -1.096 -3.565 -0.311
H15 0.200 -3.293 -1.464
H16 0.787 -2.434 0.738
H17 1.718 -1.278 -1.209
H18 0.319 -0.228 -1.297
H19 2.334 -0.383 0.996
H20 2.199 0.929 -0.164
H21 1.170 1.418 2.062
H22 -0.836 1.380 -0.237
H23 -1.010 2.255 1.272
H24 1.083 3.598 0.693
H25 1.123 4.163 -1.663
H26 -0.018 2.757 -2.036
H27 -0.974 0.277 2.653
H28 0.430 -0.778 2.684
H29 -1.450 -1.930 1.600
H30 -1.638 -0.631 0.440

Bonds of each atom but hydrogen, with their lengths:
C1: C2 1.205, H13 1.061
C2: C1 1.205, C3 1.464
C3: C2 1.464, C4 1.534, H14 1.093, H15 1.092
C4: C3 1.534, C5 1.526, C12 1.525, H16 1.096
C5: C4 1.526, C6 1.526, H17 1.093, H18 1.094
C6: C5 1.526, C7 1.530, H19 1.095, H20 1.091
C7: C6 1.530, C8 1.536, C11 1.530, H21 1.094
C8: C7 1.536, C9 1.496, H22 1.090, H23 1.094
C9: C8 1.496, C10 1.332, H24 1.086
C10: C9 1.332, H25 1.080, H26 1.082
C11: C7 1.530, C12 1.526, H27 1.092, H28 1.095
C12: C4 1.525, C11 1.526, H29 1.093, H30 1.093

Double bond: C9=C10
Triple bond: C1#C2

SMILES: C#CC[C@H]1CC[C@@H](CC=C)CC1


atom x y z
O1 3.381 1.576 -0.284
C2 2.572 1.812 0.576
O3 2.857 2.579 1.648
C4 1.176 1.307 0.583
C5 0.278 1.632 1.598
C6 -1.018 1.136 1.549
C7 -1.427 0.320 0.500
C8 -0.510 0.003 -0.494
O9 -0.881 -0.773 -1.588
P10 -1.469 -2.225 -1.392
O11 -2.702 -2.353 -0.627
O12 -1.551 -2.702 -2.888
O13 -0.228 -3.000 -0.805
C14 0.786 0.483 -0.469
H15 3.775 2.853 1.539
H16 0.593 2.270 2.409
H17 -1.722 1.388 2.330
H18 -2.429 -0.078 0.448
H19 -2.465 -2.767 -3.178
H20 -0.502 -3.696 -0.202
H21 1.485 0.230 -1.252

Bonds of each atom but hydrogen, with their lengths:
O1: C2 1.204
C2: O1 1.204, O3 1.349, C4 1.485
O3: C2 1.349, H15 0.964
C4: C2 1.485, C5 1.394, C14 1.392
C5: C4 1.394, C6 1.389, H16 1.079
C6: C5 1.389, C7 1.391, H17 1.081
C7: C6 1.391, C8 1.389, H18 1.079
C8: C7 1.389, O9 1.392, C14 1.382
O9: C8 1.392, P10 1.579
P10: O9 1.579, O11 1.457, O12 1.572, O13 1.576
O11: P10 1.457
O12: P10 1.572, H19 0.961
O13: P10 1.576, H20 0.961
C14: C4 1.392, C8 1.382, H21 1.080

Double bonds: O1=C2, P10=O11
Aromatic bonds: C4:C5, C4:C14, C5:C6, C6:C7, C7:C8, C8:C14

SMILES: O=C(O)c1cccc(OP(=O)(O)O)c1